**Calculated bond lengths and angles (isolated molecules, atoms numbered as in the SMILES, hydrogens last)**

O=C1NC(=O)[C@@H](c2ccncc2)[C@@H]1Cl:

| bond | length (Å) |
| --- | --- |
| O1=C2 | 1.198 |
| C2-N3 | 1.384 |
| N3-C4 | 1.385 |
| C4=O5 | 1.202 |
| C4-C6 | 1.526 |
| C6-C7 | 1.504 |
| C7:C8 | 1.393 |
| C8:C9 | 1.388 |
| C9:N10 | 1.335 |
| N10:C11 | 1.334 |
| C11:C12 | 1.391 |
| C6-C13 | 1.534 |
| C13-Cl14 | 1.765 |
| C13-C2 | 1.528 |
| C12:C7 | 1.390 |

| angle | value (degrees) |
| --- | --- |
| O1-C2-N3 | 126.1 |
| O1-C2-C13 | 127.9 |
| N3-C2-C13 | 105.9 |
| C2-N3-C4 | 115.1 |
| N3-C4-O5 | 125.0 |
| N3-C4-C6 | 107.2 |
| O5-C4-C6 | 127.7 |
| C4-C6-C7 | 115.8 |
| C4-C6-C13 | 103.6 |
| C7-C6-C13 | 113.9 |
| C6-C7-C8 | 119.3 |
| C6-C7-C12 | 122.9 |
| C8-C7-C12 | 117.7 |
| C7-C8-C9 | 119.0 |

OCCc1cncc2[nH]ccc12:

| bond | length (Å) |
| --- | --- |
| O1-C2 | 1.416 |
| C2-C3 | 1.526 |
| C3-C4 | 1.501 |
| C4:C5 | 1.386 |
| C5:N6 | 1.350 |
| N6:C7 | 1.325 |
| C7:C8 | 1.393 |
| C8:N9 | 1.374 |
| N9:C10 | 1.373 |
| C10:C11 | 1.368 |
| C11:C12 | 1.433 |
| C12:C4 | 1.406 |
| C12:C8 | 1.409 |

| angle | value (degrees) |
| --- | --- |
| O1-C2-C3 | 112.8 |
| C2-C3-C4 | 112.3 |
| C3-C4-C5 | 121.4 |
| C3-C4-C12 | 122.4 |
| C5-C4-C12 | 116.2 |
| C4-C5-N6 | 125.7 |
| C5-N6-C7 | 118.4 |
| N6-C7-C8 | 120.7 |
| C7-C8-N9 | 131.3 |
| C7-C8-C12 | 121.1 |
| N9-C8-C12 | 107.6 |
| C8-N9-C10 | 108.9 |
| N9-C10-C11 | 109.9 |
| C10-C11-C12 | 106.6 |

C=CCN/C=C/c1ccc([N+](=O)[O-])cc1:

| bond | length (Å) |
| --- | --- |
| C1=C2 | 1.331 |
| C2-C3 | 1.494 |
| C3-N4 | 1.449 |
| N4-C5 | 1.371 |
| C5=C6 | 1.349 |
| C6-C7 | 1.458 |
| C7:C8 | 1.404 |
| C8:C9 | 1.384 |
| C9:C10 | 1.388 |
| C10-N11 | 1.461 |
| N11=O12 | 1.224 |
| N11-O13 | 1.224 |
| C10:C14 | 1.386 |
| C14:C15 | 1.385 |
| C15:C7 | 1.402 |

| angle | value (degrees) |
| --- | --- |
| C1-C2-C3 | 123.4 |
| C2-C3-N4 | 110.2 |
| C3-N4-C5 | 120.4 |
| N4-C5-C6 | 125.9 |
| C5-C6-C7 | 124.1 |
| C6-C7-C8 | 123.3 |
| C6-C7-C15 | 118.8 |
| C8-C7-C15 | 117.9 |
| C7-C8-C9 | 121.3 |
| C8-C9-C10 | 118.9 |
| C9-C10-N11 | 119.1 |
| C9-C10-C14 | 121.7 |
| N11-C10-C14 | 119.2 |
| C10-N11-O12 | 117.8 |

C=CCN/C=C\c1ccc([N+](=O)[O-])cc1:

| bond | length (Å) |
| --- | --- |
| C1=C2 | 1.331 |
| C2-C3 | 1.504 |
| C3-N4 | 1.449 |
| N4-C5 | 1.376 |
| C5=C6 | 1.350 |
| C6-C7 | 1.458 |
| C7:C8 | 1.405 |
| C8:C9 | 1.383 |
| C9:C10 | 1.388 |
| C10-N11 | 1.463 |
| N11=O12 | 1.223 |
| N11-O13 | 1.223 |
| C10:C14 | 1.385 |
| C14:C15 | 1.388 |
| C15:C7 | 1.404 |

| angle | value (degrees) |
| --- | --- |
| C1-C2-C3 | 125.0 |
| C2-C3-N4 | 115.4 |
| C3-N4-C5 | 118.2 |
| N4-C5-C6 | 128.3 |
| C5-C6-C7 | 127.1 |
| C6-C7-C8 | 119.0 |
| C6-C7-C15 | 123.1 |
| C8-C7-C15 | 117.9 |
| C7-C8-C9 | 121.6 |
| C8-C9-C10 | 118.6 |
| C9-C10-N11 | 119.1 |
| C9-C10-C14 | 121.8 |
| N11-C10-C14 | 119.1 |
| C10-N11-O12 | 117.7 |

CCOC#Cc1cc[nH]c1O:

| bond | length (Å) |
| --- | --- |
| C1-C2 | 1.508 |
| C2-O3 | 1.450 |
| O3-C4 | 1.304 |
| C4#C5 | 1.209 |
| C5-C6 | 1.419 |
| C6:C7 | 1.436 |
| C7:C8 | 1.365 |
| C8:N9 | 1.385 |
| N9:C10 | 1.353 |
| C10-O11 | 1.348 |
| C10:C6 | 1.376 |

| angle | value (degrees) |
| --- | --- |
| C1-C2-O3 | 111.5 |
| C2-O3-C4 | 113.7 |
| O3-C4-C5 | 178.8 |
| C4-C5-C6 | 177.6 |
| C5-C6-C7 | 130.3 |
| C5-C6-C10 | 123.8 |
| C7-C6-C10 | 105.9 |
| C6-C7-C8 | 107.8 |
| C7-C8-N9 | 107.9 |
| C8-N9-C10 | 109.0 |
| N9-C10-O11 | 119.5 |
| N9-C10-C6 | 109.5 |
| O11-C10-C6 | 131.0 |

C[Si](C)(CNS(=O)(=O)c1ccccc1)OB(O)c1ccccc1:

| bond | length (Å) |
| --- | --- |
| C1-Si2 | 1.852 |
| Si2-C3 | 1.855 |
| Si2-C4 | 1.880 |
| C4-N5 | 1.466 |
| N5-S6 | 1.618 |
| S6=O7 | 1.427 |
| S6=O8 | 1.427 |
| S6-C9 | 1.769 |
| C9:C10 | 1.391 |
| C10:C11 | 1.392 |
| C11:C12 | 1.390 |
| C12:C13 | 1.393 |
| C13:C14 | 1.388 |
| Si2-O15 | 1.657 |
| O15-B16 | 1.354 |
| B16-O17 | 1.377 |
| B16-C18 | 1.563 |
| C18:C19 | 1.400 |
| C19:C20 | 1.389 |
| C20:C21 | 1.391 |
| C21:C22 | 1.391 |
| C22:C23 | 1.390 |
| C14:C9 | 1.393 |
| C23:C18 | 1.400 |

| angle | value (degrees) |
| --- | --- |
| C1-Si2-C3 | 112.6 |
| C1-Si2-C4 | 108.4 |
| C1-Si2-O15 | 106.4 |
| C3-Si2-C4 | 110.5 |
| C3-Si2-O15 | 109.4 |
| C4-Si2-O15 | 109.4 |
| Si2-C4-N5 | 114.2 |
| C4-N5-S6 | 120.8 |
| N5-S6-O7 | 107.7 |
| N5-S6-O8 | 105.9 |
| N5-S6-C9 | 105.7 |
| O7-S6-O8 | 122.4 |
| O7-S6-C9 | 106.6 |
| O8-S6-C9 | 107.5 |